## Geometry (calculated, isolated molecules, Å, at the energy minimum)

### FCC[SiH2][C@H]1CO1, C4H9FOSi

16
FCC[SiH2][C@H]1CO1
F -1.379 2.531 1.823
C -0.549 1.655 1.127
C -1.251 1.163 -0.115
Si -0.209 0.009 -1.156
C 0.283 -1.487 -0.154
C 1.673 -1.969 -0.141
O 1.205 -1.154 0.925
H -0.296 0.840 1.802
H 0.361 2.203 0.883
H -2.171 0.646 0.167
H -1.541 2.018 -0.730
H -0.976 -0.410 -2.347
H 1.045 0.669 -1.575
H -0.466 -2.213 0.150
H 1.863 -2.999 0.129
H 2.407 -1.502 -0.787

Rotational constants (GHz): 3.841, 1.125, 0.927

### FCC[SiH2]c1ccncc1, C7H10FNSi

20
FCC[SiH2]c1ccncc1
F -1.660 1.023 3.304
C -1.423 0.941 1.936
C -1.770 -0.436 1.429
Si -1.489 -0.641 -0.413
C 0.301 -0.304 -0.830
C 0.690 0.827 -1.550
C 2.040 1.056 -1.798
N 3.016 0.247 -1.382
C 2.648 -0.837 -0.694
C 1.327 -1.150 -0.397
H -0.370 1.174 1.778
H -2.032 1.710 1.460
H -1.166 -1.179 1.956
H -2.817 -0.656 1.651
H -1.846 -2.019 -0.799
H -2.317 0.321 -1.170
H -0.045 1.528 -1.923
H 2.352 1.930 -2.355
H 3.450 -1.485 -0.367
H 1.112 -2.050 0.164

Rotational constants (GHz): 1.959, 0.579, 0.537

### FC[SiH2]C1CCC1, C5H11FSi

18
FC[SiH2]C1CCC1
F -0.773 2.367 -0.075
C 0.578 2.079 -0.319
Si 1.204 0.758 0.880
C 0.326 -0.869 0.663
C 0.236 -1.363 -0.812
C -1.219 -0.850 -0.863
C -1.232 -0.801 0.680
H 0.664 1.761 -1.360
H 1.137 3.011 -0.210
H 2.648 0.604 0.586
H 1.037 1.268 2.257
H 0.763 -1.585 1.361
H 0.286 -2.450 -0.868
H 0.941 -0.950 -1.535
H -1.285 0.148 -1.290
H -1.953 -1.489 -1.348
H -1.700 0.066 1.142
H -1.658 -1.705 1.110

Rotational constants (GHz): 2.908, 1.712, 1.371

### FC[SiH2]CC1CC1, C5H11FSi

18
FC[SiH2]CC1CC1
F 2.102 -0.229 -1.611
C 1.922 0.947 -0.864
Si 1.576 0.495 0.936
C 0.113 -0.664 1.025
C -1.144 -0.047 0.456
C -2.225 -0.927 -0.102
C -1.381 -0.093 -1.028
H 1.090 1.493 -1.310
H 2.823 1.551 -0.979
H 2.786 -0.121 1.517
H 1.287 1.760 1.650
H -0.045 -0.976 2.061
H 0.363 -1.567 0.462
H -1.484 0.851 0.958
H -3.253 -0.636 0.047
H -2.044 -1.992 -0.086
H -1.844 0.758 -1.502
H -0.641 -0.604 -1.628

Rotational constants (GHz): 3.162, 1.377, 1.096

### F[SiH2]CS, CH5FSSi

9
F[SiH2]CS
F -2.021 -0.488 -1.152
Si -0.949 0.338 -0.311
C 0.670 -0.569 -0.251
S 1.770 0.408 0.824
H -1.471 0.489 1.057
H -0.765 1.643 -0.958
H 0.604 -1.598 0.095
H 1.150 -0.572 -1.229
H 1.013 0.347 1.926

Rotational constants (GHz): 17.235, 1.871, 1.757

### F[SiH2]Cc1ccccc1, C7H9FSi

18
F[SiH2]Cc1ccccc1
F 0.603 -0.100 4.074
Si 0.307 0.412 2.594
C 0.381 -1.011 1.397
C 0.087 -0.486 0.017
C -1.225 -0.416 -0.456
C -1.501 0.108 -1.713
C -0.469 0.579 -2.517
C 0.840 0.524 -2.052
C 1.114 -0.000 -0.795
H 1.327 1.417 2.252
H -1.036 1.015 2.584
H -0.347 -1.770 1.687
H 1.370 -1.469 1.435
H -2.033 -0.784 0.163
H -2.523 0.147 -2.065
H -0.683 0.984 -3.496
H 1.650 0.888 -2.669
H 2.136 -0.041 -0.440

Rotational constants (GHz): 3.904, 0.672, 0.627